**Electron affinities of radicals, computed (isolated molecules, 298.15 K, from a machine-learned potential, ±0.6 kcal/mol)**

{"radical": "[NH]C(=O)c1ccc2nc(-c3ccccc3)[nH]c2c1", "anion": "[NH-]C(=O)c1ccc2nc(-c3ccccc3)[nH]c2c1", "electron_affinity_kcal_per_mol": 71.2}
{"radical": "NC(=O)c1ccc2c(c1)[N]C(c1ccccc1)=N2", "anion": "NC(=O)c1ccc2nc(-c3ccccc3)[n-]c2c1", "electron_affinity_kcal_per_mol": 81.0}
{"radical": "C=COCOc1nsc([N]C#CNN)n1", "anion": "C=COCOc1nsc([N-]C#CNN)n1", "electron_affinity_kcal_per_mol": 62.5}
{"radical": "C=COCOc1nsc(NC#C[N]N)n1", "anion": "C=COCOc1nsc(NC#C[N-]N)n1", "electron_affinity_kcal_per_mol": 49.7}
{"radical": "C=COCOc1nsc(NC#CN[NH])n1", "anion": "C=COCOc1nsc(NC#CN[NH-])n1", "electron_affinity_kcal_per_mol": 34.7}
{"radical": "[CH2]C(=O)CN(C)C(=O)CS(C)(=O)=O", "anion": "[CH2-]C(=O)CN(C)C(=O)CS(C)(=O)=O", "electron_affinity_kcal_per_mol": 62.7}
{"radical": "CC(=O)[CH]N(C)C(=O)CS(C)(=O)=O", "anion": "CC(=O)[CH-]N(C)C(=O)CS(C)(=O)=O", "electron_affinity_kcal_per_mol": 62.6}
{"radical": "CC(=O)CN(C)C(=O)[CH]S(C)(=O)=O", "anion": "CC(=O)CN(C)C(=O)[CH-]S(C)(=O)=O", "electron_affinity_kcal_per_mol": 72.7}
{"radical": "[CH2]S(=O)(=O)CC(=O)N(C)CC(C)=O", "anion": "[CH2-]S(=O)(=O)CC(=O)N(C)CC(C)=O", "electron_affinity_kcal_per_mol": 59.3}
{"radical": "N#C[CH]C(CO)CCc1ccccc1", "anion": "N#C[CH-]C(CO)CCc1ccccc1", "electron_affinity_kcal_per_mol": 40.9}
{"radical": "N#CCC(C[O])CCc1ccccc1", "anion": "N#CCC(C[O-])CCc1ccccc1", "electron_affinity_kcal_per_mol": 59.0}
{"radical": "CC1([S])OCCO1", "anion": "CC1([S-])OCCO1", "electron_affinity_kcal_per_mol": 55.9}
{"radical": "[C]#Cc1cc(Cl)c(NN)cc1C(C)c1ccccc1", "anion": "[C-]#Cc1cc(Cl)c(NN)cc1C(C)c1ccccc1", "electron_affinity_kcal_per_mol": 74.0}
{"radical": "C#Cc1cc(Cl)c([N]N)cc1C(C)c1ccccc1", "anion": "C#Cc1cc(Cl)c([N-]N)cc1C(C)c1ccccc1", "electron_affinity_kcal_per_mol": 43.6}
{"radical": "C#Cc1cc(Cl)c(N[NH])cc1C(C)c1ccccc1", "anion": "C#Cc1cc(Cl)c(N[NH-])cc1C(C)c1ccccc1", "electron_affinity_kcal_per_mol": 28.1}
{"radical": "CN(C)CN(C)c1nonc1N([NH])C=O", "anion": "CN(C)CN(C)c1nonc1N([NH-])C=O", "electron_affinity_kcal_per_mol": 39.2}
{"radical": "COC(=O)c1cccc2c1[N]C(Cl)=C2", "anion": "COC(=O)c1cccc2cc(Cl)[n-]c12", "electron_affinity_kcal_per_mol": 70.2}